**Computed tautomers (isolated molecules, 298.15 K, from a machine-learned potential, ±1.5 kJ/mol)**

tautomer A: tautomer B | ΔH (A to B) (kJ/mol) | ΔG (A to B) (kJ/mol)
CCC(O)C(=O)OC: CCC(=O)C(O)OC | 58 | 56
CCC(O)C(=O)OC: CC=C(O)C(O)OC | 102 | 100
CCC(O)C(=O)OC: CCC(O)=C(O)OC | 115 | 113
CC(=S)S(C)=O: C=C(S)S(C)=O | 2 | 5
C=C(O)CN(C)C: CC(O)=CN(C)C | -12 | -15
C=C(O)CN(C)C: CC(=O)CN(C)C | -34 | -39